Vibrations, calculated (gas phase, harmonic):

CSCOc1cccc(N)c1, C8H11NOS

Frequencies (harmonic, cm-1): 38, 55, 79, 150, 167, 224, 232, 269, 278, 367, 409, 457, 500, 533, 575, 596, 658, 695, 710, 739, 762, 779, 838, 867, 910, 967, 977, 980, 1012, 1038, 1066, 1091, 1136, 1175, 1205, 1293, 1309, 1336, 1348, 1359, 1374, 1474, 1482, 1493, 1508, 1536, 1650, 1654, 1669, 3049, 3056, 3126, 3141, 3155, 3179, 3196, 3207, 3216, 3566, 3668
Zero-point energy: 470.0 kJ/mol
Entropy at 298.15 K (vibrations below 60 cm^-1 counted as 60): 440.4 J/(mol K)
Rotational constants (GHz): 1.773, 0.557, 0.467

CS(=O)(=O)Cc1nc[nH]c1/C=N/O, C6H9N3O3S

Frequencies (harmonic, cm-1): 31, 55, 84, 114, 127, 166, 183, 233, 247, 291, 316, 354, 393, 404, 423, 462, 493, 518, 597, 674, 685, 724, 752, 804, 845, 862, 900, 948, 962, 973, 986, 1003, 1089, 1121, 1174, 1193, 1259, 1274, 1290, 1333, 1354, 1373, 1385, 1443, 1446, 1458, 1459, 1486, 1526, 1614, 1686, 3066, 3072, 3145, 3168, 3172, 3182, 3267, 3657, 3843
Zero-point energy: 431.5 kJ/mol
Entropy at 298.15 K (vibrations below 60 cm^-1 counted as 60): 472.9 J/(mol K)
Rotational constants (GHz): 1.016, 0.511, 0.376

N/C=C\C=N/C(F)(F)F, C4H5F3N2

Frequencies (harmonic, cm-1): 45, 77, 138, 214, 237, 308, 330, 347, 483, 507, 554, 572, 641, 658, 757, 797, 846, 962, 1005, 1060, 1106, 1181, 1192, 1255, 1270, 1334, 1409, 1488, 1646, 1669, 1701, 3108, 3192, 3244, 3625, 3743
Zero-point energy: 255.4 kJ/mol
Entropy at 298.15 K (vibrations below 60 cm^-1 counted as 60): 389.5 J/(mol K)
Rotational constants (GHz): 4.424, 0.796, 0.766

N/C=C\C=N\C(F)(F)F, C4H5F3N2

Frequencies (harmonic, cm-1): 28, 101, 149, 256, 265, 330, 388, 427, 436, 489, 597, 630, 664, 746, 762, 792, 933, 1005, 1014, 1033, 1140, 1182, 1206, 1215, 1274, 1336, 1404, 1496, 1573, 1641, 1704, 3119, 3190, 3236, 3475, 3728
Zero-point energy: 257.0 kJ/mol
Entropy at 298.15 K (vibrations below 60 cm^-1 counted as 60): 381.0 J/(mol K)
Rotational constants (GHz): 3.314, 0.925, 0.827

O=[N+]([O-])c1ccc(CSCS)cc1, C8H9NO2S2

Frequencies (harmonic, cm-1): 23, 40, 57, 69, 116, 144, 217, 235, 236, 302, 335, 356, 398, 418, 504, 529, 635, 640, 654, 699, 722, 754, 772, 786, 818, 852, 871, 874, 899, 974, 988, 998, 1035, 1117, 1133, 1165, 1197, 1198, 1230, 1250, 1278, 1334, 1349, 1386, 1443, 1446, 1471, 1534, 1586, 1649, 1656, 2702, 3067, 3068, 3125, 3136, 3189, 3190, 3235, 3237
Zero-point energy: 420.6 kJ/mol
Entropy at 298.15 K (vibrations below 60 cm^-1 counted as 60): 479.3 J/(mol K)
Rotational constants (GHz): 1.313, 0.294, 0.261

COCCC[C@@H](Br)C(C)(C)C, C9H19BrO

Frequencies (harmonic, cm-1): 24, 44, 54, 99, 148, 166, 182, 223, 229, 251, 258, 275, 282, 308, 328, 371, 380, 410, 449, 506, 567, 621, 770, 787, 899, 926, 932, 952, 956, 964, 1006, 1044, 1050, 1061, 1112, 1134, 1170, 1180, 1186, 1208, 1229, 1252, 1260, 1283, 1291, 1320, 1352, 1393, 1399, 1404, 1405, 1429, 1432, 1475, 1483, 1485, 1487, 1493, 1495, 1499, 1511, 1514, 1515, 1527, 1538, 2979, 2992, 3013, 3029, 3032, 3036, 3047, 3052, 3060, 3092, 3099, 3100, 3106, 3108, 3113, 3120, 3126, 3131, 3136
Zero-point energy: 707.9 kJ/mol
Entropy at 298.15 K (vibrations below 60 cm^-1 counted as 60): 497.1 J/(mol K)
Rotational constants (GHz): 0.917, 0.535, 0.412